# Acidities of CC(=O)OCN=CCN (calculated, gas phase, 298.15 K, from a machine-learned potential, ±0.5 kcal/mol)

{"ion_formed": "[CH2-]C(=O)OCN=CCN", "atom": "C", "deprotonation_enthalpy_kcal_per_mol": 363.2}
{"ion_formed": "CC(=O)OCN=CC[NH-]", "atom": "N", "deprotonation_enthalpy_kcal_per_mol": 384.6}